A relaxed molecule: calculated positions (Å); atoms in the order of the SMILES, hydrogens last

{"atoms": ["C", "O", "C", "O", "C", "C", "C", "C", "C", "C", "C", "O", "H", "H", "H", "H", "H", "H", "H", "H", "H", "H", "H", "H", "H", "H"],
 "positions": [[-3.718, 0.064, 0.119], [-2.385, -0.377, 0.399], [-1.424, 0.319, -0.22], [-1.655, 1.235, -0.974], [-0.059, -0.24, 0.091], [0.202, -1.431, -0.84], [1.511, -2.116, -0.477], [2.615, -1.118, -0.287], [2.394, 0.189, -0.139], [1.031, 0.816, -0.064], [1.017, 1.811, 1.096], [-0.257, 2.379, 1.34], [-4.368, -0.614, 0.659], [-3.855, 1.085, 0.466], [-3.916, 0.021, -0.949], [-0.076, -0.603, 1.123], [-0.629, -2.135, -0.783], [0.252, -1.061, -1.868], [1.788, -2.827, -1.257], [1.384, -2.704, 0.438], [3.632, -1.488, -0.283], [3.24, 0.859, -0.029], [0.834, 1.371, -0.988], [1.762, 2.59, 0.908], [1.296, 1.298, 2.016], [-0.616, 2.68, 0.501]]}

SMILES: COC(=O)[C@H]1CCC=C[C@@H]1CO